Computed positions (pm), relaxed positions (pm), forces (nN, ±0.014) and work on the way back, half of force times distance (zJ), a distorted molecule. Atoms in the order of the SMILES, hydrogens last

C=C[C@@H](S/C=C\C#CC)C(=O)OC:

C1: at (293.7, -75.4, 173.1); relaxed (293.7, -75.4, 173.1); force (0.021, -0.017, -0.001); work (0)
C2: at (245.3, 26.7, 102.5); relaxed (245.3, 26.7, 102.5); force (-0.035, 0.003, 0.022); work (0)
C3: at (106.8, 83.1, 109.5); relaxed (106.8, 83.1, 109.5); force (0.005, -0.004, -0.034); work (0)
S4: at (22.2, 73.6, -52.6); relaxed (22.2, 73.6, -52.6); force (-0.004, -0.003, 0.004); work (0)
C5: at (22.9, -98.9, -77.9); relaxed (22.9, -98.9, -77.9); force (0.007, 0.031, 0.021); work (0)
C6: at (-28.5, -155.2, -188.5); relaxed (-28.5, -155.2, -188.5); force (-0.043, -0.075, -0.045); work (0)
C7: at (-87.0, -79.8, -293.9); relaxed (-87.0, -79.8, -293.9); force (0.014, -0.056, 0.026); work (0)
C8: at (-136.2, -13.6, -382.3); relaxed (-136.2, -13.6, -382.3); force (-0.210, 1.446, -0.691); work (0)
C9: at (-193.2, 74.9, -487.9); relaxed (-195.5, 66.5, -488.8); force (-2.389, -8.679, -1.061); work (40)
C10: at (15.8, 23.4, 214.2); relaxed (15.8, 23.4, 214.2); force (0.015, 0.082, -0.006); work (0)
O11: at (1.9, -94.3, 236.0); relaxed (1.9, -94.3, 236.0); force (-0.013, -0.083, 0.015); work (0)
O12: at (-51.8, 119.4, 278.4); relaxed (-51.8, 119.4, 278.4); force (0.003, 0.009, -0.021); work (0)
C13: at (-148.7, 70.9, 372.3); relaxed (-148.7, 70.9, 372.3); force (-0.019, -0.008, 0.014); work (0)
H14: at (396.2, -106.4, 159.0); relaxed (396.2, -106.4, 159.0); force (-0.009, 0.005, 0.006); work (0)
H15: at (233.5, -129.9, 244.3); relaxed (233.5, -129.9, 244.3); force (0.003, 0.010, -0.009); work (0)
H16: at (308.5, 76.9, 30.2); relaxed (308.5, 76.9, 30.2); force (0.009, 0.000, -0.005); work (0)
H17: at (111.6, 190.6, 126.5); relaxed (111.6, 190.6, 126.5); force (0.000, 0.001, 0.003); work (0)
H18: at (65.9, -158.8, 1.2); relaxed (65.9, -158.8, 1.2); force (0.000, -0.005, -0.015); work (0)
H19: at (-25.6, -262.8, -197.9); relaxed (-25.6, -262.8, -197.9); force (0.001, -0.006, 0.000); work (0)
H20: at (-161.2, 32.4, -586.4); relaxed (-161.2, 32.4, -586.4); force (-0.185, 1.069, 1.106); work (0)
H21: at (-168.0, 171.2, -477.7); relaxed (-168.0, 171.2, -477.7); force (1.477, 5.502, 0.624); work (0)
H22: at (-304.1, 59.5, -486.5); relaxed (-304.1, 59.5, -486.5); force (1.336, 0.776, 0.038); work (0)
H23: at (-195.9, 159.3, 413.5); relaxed (-195.9, 159.3, 413.5); force (0.007, -0.010, 0.001); work (0)
H24: at (-99.9, 13.1, 450.3); relaxed (-99.9, 13.1, 450.3); force (0.004, 0.003, 0.005); work (0)
H25: at (-221.5, 8.2, 321.6); relaxed (-221.5, 8.2, 321.6); force (0.002, 0.008, 0.000); work (0)

Sum of the work: 40 zJ. Energy above the relaxed shape: 37 zJ